A distorted molecule: calculated positions (Å) and forces (kJ/mol/Å, ±0.9); atoms in the order of the SMILES, hydrogens last

N[C@@H]1CC[C@@H]1Cc1ccccc1:

Energy above the relaxed shape: 934.8 kJ/mol

atom  x (Å)   y (Å)   z (Å)   Fx (kJ/mol/Å)  Fy (kJ/mol/Å)  Fz (kJ/mol/Å)
N1    -1.472  1.700   -0.753  334.6          87.0           120.9
C2    -1.236  0.460   -1.413  87.6           -172.8         20.5
C3    -2.608  0.048   -1.927  738.7          -840.4         510.9
C4    -2.811  -0.947  -0.486  371.1          991.9          -29.7
C5    -1.189  -0.649  -0.314  -216.1         -314.0         -217.3
C6    -0.682  -0.466  1.058   76.4           317.2          -151.4
C7    0.747   -0.090  1.055   -491.3         -2170.3        -642.3
C8    1.715   -1.255  0.646   751.4          1915.3         211.4
C9    3.215   -0.814  0.480   -846.9         -1078.0        -146.5
C10   3.538   0.270   1.040   797.1          366.4          -1.9
C11   2.707   1.220   1.374   -399.3         2.9            91.8
C12   1.198   0.893   1.391   1224.8         1934.1         545.2
H13   -0.492  1.958   -0.435  -156.4         9.7            16.6
H14   -1.612  2.369   -1.461  -58.8          115.9          -95.1
H15   -0.256  0.293   -2.101  -218.7         101.6          98.3
H16   -2.480  -0.697  -2.596  9.8            -193.1         -273.1
H17   -3.279  0.625   -2.111  -731.0         689.2          -196.9
H18   -3.153  -1.850  -0.550  -206.0         -485.2         -28.0
H19   -3.295  -0.142  0.172   18.0           -188.1         -41.9
H20   -0.697  -1.566  -0.782  -34.2          103.1          45.9
H21   -1.094  0.419   1.460   -130.2         91.7           54.3
H22   -0.894  -1.207  1.712   -60.2          -259.7         164.3
H23   1.448   -2.054  0.526   -501.9         -1485.1        -257.2
H24   3.769   -1.742  0.279   54.6           105.2          -17.8
H25   4.741   0.329   0.910   -250.4         102.4          101.3
H26   3.181   2.088   1.691   -25.2          182.6          69.9
H27   0.732   1.792   1.673   -137.8         70.8           47.5